Conformers, calculated (isolated molecules, atoms numbered as in the SMILES, hydrogens last, machine-learned potential, ±0.1 kcal/mol):

**OB(O)/N=C\C=C\OC(F)(F)F**

| conformer | shape | energy above the lowest (kcal/mol) |
| --- | --- | --- |
| 1 | H13-O1-B2-O3 -4°; O1-B2-O3-H14 176°; O1-B2-N4-C5 69°; N4-C5-C6-C7 178°; C6-C7-O8-C9 -179° | 0.00 |
| 2 | H13-O1-B2-O3 -4°; O1-B2-O3-H14 176°; O1-B2-N4-C5 66°; N4-C5-C6-C7 178°; C6-C7-O8-C9 1° | 0.97 |

17
OB(O)/N=C\C=C\OC(F)(F)F conformer 1, 0.00 kcal/mol
O -0.6782 -2.9263 1.4711
B 0.5698 -2.4076 1.6428
O 1.1105 -2.3828 2.8986
N 1.3286 -1.9646 0.4979
C 1.0854 -0.9666 -0.2460
C -0.0022 -0.0071 -0.0730
C -0.1128 1.0221 -0.9106
O -1.1315 1.9329 -0.7552
C -1.1711 2.9302 -1.6685
F -1.3186 2.4647 -2.9075
F -0.0575 3.6615 -1.6547
F -2.1933 3.7026 -1.3766
H -1.0253 -3.2835 2.2907
H 2.0080 -2.0490 2.8987
H 1.7373 -0.7816 -1.1034
H -0.7149 -0.1446 0.7292
H 0.5657 1.1997 -1.7335

17
OB(O)/N=C\C=C\OC(F)(F)F conformer 2, 0.97 kcal/mol
O 1.1041 1.3233 2.2423
B 0.2533 2.0764 1.4907
O -0.7988 2.6992 2.1026
N 0.5072 2.2650 0.0816
C 0.4834 1.3745 -0.8212
C 0.1473 -0.0370 -0.6339
C 0.1231 -0.8282 -1.7081
O -0.1580 -2.1700 -1.7785
C -0.4805 -2.8461 -0.6484
F -0.7036 -4.0965 -0.9946
F 0.4972 -2.8202 0.2508
F -1.5760 -2.3625 -0.0699
H 0.8816 1.3668 3.1742
H -1.2939 3.2477 1.4934
H 0.7311 1.6610 -1.8465
H -0.0563 -0.3916 0.3654
H 0.3389 -0.4617 -2.6999

**OB(O)/N=C/C=C/c1ccc(Cl)cc1**

| conformer | shape | energy above the lowest (kcal/mol) |
| --- | --- | --- |
| 1 | H15-O1-B2-O3 1°; O1-B2-O3-H16 -178°; O1-B2-N4-C5 -31°; N4-C5-C6-C7 180°; C6-C7-C8-C9 -2° | 0.00 |
| 2 | H15-O1-B2-O3 -2°; O1-B2-O3-H16 3°; O1-B2-N4-C5 94°; N4-C5-C6-C7 -180°; C6-C7-C8-C9 7° | 4.28 |
| 3 | H15-O1-B2-O3 2°; O1-B2-O3-H16 -2°; O1-B2-N4-C5 -92°; N4-C5-C6-C7 1°; C6-C7-C8-C9 5° | 6.51 |